Bonds broken and formed (calculated, gas phase, 298.15 K, bond dissociation enthalpies in kcal/mol, machine-learned potential, ±0.5 kcal/mol)

C=CCC(F)=NO + methane, C -> CCC(F)=NO + ethylene, C=C; broken C-C in C=CCC(F)=NO 88.2, C-H in methane, C 104.7; formed C-C in CCC(F)=NO 78.5, C-H in ethylene, C=C 110.5; ΔH 192.9 - 189.0 = 3.9 kcal/mol

O=C1CC(O)CN1 + chlorine, ClCl -> hydrogen chloride, Cl + O=C1CC(O)C(Cl)N1; broken H-C in O=C1CC(O)CN1 93.0, Cl-Cl in chlorine, ClCl 57.8; formed H-Cl in hydrogen chloride, Cl 103.0, C-Cl in O=C1CC(O)C(Cl)N1 81.2; ΔH 150.8 - 184.2 = -33.4 kcal/mol